**Bond strengths (calculated, isolated molecules, 298.15 K, ±0.5 kcal/mol)**

CC(=O)c1ccc(C(C)(C)C)o1

bond: radicals formed; bond dissociation enthalpy (kcal/mol)
- C-C: C[C](C)c1ccc(C(C)=O)o1 + methyl radical, [CH3]; 71.8
- C-C: methyl radical, [CH3] + CC(C)(C)c1ccc([C]=O)o1; 86.2
- C-H: [CH2]C(=O)c1ccc(C(C)(C)C)o1 + hydrogen atom, [H]; 96.2
- C-H: [CH2]C(C)(C)c1ccc(C(C)=O)o1 + hydrogen atom, [H]; 103.1
- C-C: acetyl radical, C[C]=O + CC(C)(C)c1cc[c]o1; 107.1
- C-C: CC(=O)c1cc[c]o1 + tert-butyl radical, C[C](C)C; 110.0
- C-H: CC(=O)c1c[c]c(C(C)(C)C)o1 + hydrogen atom, [H]; 119.7
- C-H: CC(=O)c1[c]cc(C(C)(C)C)o1 + hydrogen atom, [H]; 120.3

CC(=O)c1ccc(C(C)=O)o1

- C-C: methyl radical, [CH3] + CC(=O)c1ccc([C]=O)o1; 87.3
- C-H: [CH2]C(=O)c1ccc(C(C)=O)o1 + hydrogen atom, [H]; 96.1
- C-C: acetyl radical, C[C]=O + CC(=O)c1cc[c]o1; 105.6
- C-H: CC(=O)c1[c]cc(C(C)=O)o1 + hydrogen atom, [H]; 120.8

CC(=O)c1ccc(C(C)C)o1

- C-C: C[CH]c1ccc(C(C)=O)o1 + methyl radical, [CH3]; 72.4
- C-H: C[C](C)c1ccc(C(C)=O)o1 + hydrogen atom, [H]; 81.1
- C-C: methyl radical, [CH3] + CC(C)c1ccc([C]=O)o1; 86.2
- C-H: [CH2]C(=O)c1ccc(C(C)C)o1 + hydrogen atom, [H]; 96.2
- C-H: [CH2]C(C)c1ccc(C(C)=O)o1 + hydrogen atom, [H]; 102.5
- C-C: acetyl radical, C[C]=O + CC(C)c1cc[c]o1; 106.8
- C-C: CC(=O)c1cc[c]o1 + isopropyl radical, C[CH]C; 110.8
- C-H: CC(=O)c1c[c]c(C(C)C)o1 + hydrogen atom, [H]; 120.0
- C-H: CC(=O)c1[c]cc(C(C)C)o1 + hydrogen atom, [H]; 120.3

CC(=O)c1ccc(C(F)(F)F)o1

- C-C: methyl radical, [CH3] + O=[C]c1ccc(C(F)(F)F)o1; 88.0
- C-H: [CH2]C(=O)c1ccc(C(F)(F)F)o1 + hydrogen atom, [H]; 96.1
- C-C: acetyl radical, C[C]=O + FC(F)(F)c1cc[c]o1; 106.4
- C-C: CC(=O)c1cc[c]o1 + F[C](F)F; 114.3
- C-F: CC(=O)c1ccc([C](F)F)o1 + fluorine atom, [F]; 116.2
- C-H: CC(=O)c1c[c]c(C(F)(F)F)o1 + hydrogen atom, [H]; 121.3
- C-H: CC(=O)c1[c]cc(C(F)(F)F)o1 + hydrogen atom, [H]; 121.7

CC(=O)c1ccc(C(N)=O)o1

- C-C: methyl radical, [CH3] + NC(=O)c1ccc([C]=O)o1; 86.7
- C-H: [CH2]C(=O)c1ccc(C(N)=O)o1 + hydrogen atom, [H]; 96.3
- C-N: CC(=O)c1ccc([C]=O)o1 + amino radical, [NH2]; 100.9
- C-C: acetyl radical, C[C]=O + NC(=O)c1cc[c]o1; 105.7
- C-C: CC(=O)c1cc[c]o1 + N[C]=O; 108.9
- N-H: CC(=O)c1ccc(C([NH])=O)o1 + hydrogen atom, [H]; 113.1
- C-H: CC(=O)c1[c]cc(C(N)=O)o1 + hydrogen atom, [H]; 120.1
- C-H: CC(=O)c1c[c]c(C(N)=O)o1 + hydrogen atom, [H]; 121.5

CC(=O)c1ccc(C=O)o1

- C-C: methyl radical, [CH3] + O=[C]c1ccc(C=O)o1; 87.7
- C-H: CC(=O)c1ccc([C]=O)o1 + hydrogen atom, [H]; 91.5
- C-H: [CH2]C(=O)c1ccc(C=O)o1 + hydrogen atom, [H]; 96.1
- C-C: CC(=O)c1cc[c]o1 + formyl radical, [CH]=O; 105.1
- C-C: acetyl radical, C[C]=O + O=Cc1cc[c]o1; 105.5
- C-H: CC(=O)c1c[c]c(C=O)o1 + hydrogen atom, [H]; 120.7
- C-H: CC(=O)c1[c]cc(C=O)o1 + hydrogen atom, [H]; 121.2

CC(=O)c1ccc(CO)o1

- C-O: [CH2]c1ccc(C(C)=O)o1 + hydroxyl radical, [OH]; 75.9
- C-H: CC(=O)c1ccc([CH]O)o1 + hydrogen atom, [H]; 79.5
- C-C: methyl radical, [CH3] + O=[C]c1ccc(CO)o1; 86.4
- C-H: [CH2]C(=O)c1ccc(CO)o1 + hydrogen atom, [H]; 96.1
- O-H: CC(=O)c1ccc(C[O])o1 + hydrogen atom, [H]; 106.0
- C-C: acetyl radical, C[C]=O + OCc1cc[c]o1; 106.4
- C-C: CC(=O)c1cc[c]o1 + [CH2]O; 107.4
- C-H: CC(=O)c1c[c]c(CO)o1 + hydrogen atom, [H]; 120.2
- C-H: CC(=O)c1[c]cc(CO)o1 + hydrogen atom, [H]; 120.3

CC(=O)c1ccc(Cc2ccccc2)o1

- C-H: CC(=O)c1ccc([CH]c2ccccc2)o1 + hydrogen atom, [H]; 79.3
- C-C: methyl radical, [CH3] + O=[C]c1ccc(Cc2ccccc2)o1; 86.2
- C-C: [CH2]c1ccc(C(C)=O)o1 + phenyl radical, [c]1ccccc1; 86.5
- C-H: [CH2]C(=O)c1ccc(Cc2ccccc2)o1 + hydrogen atom, [H]; 96.1
- C-C: CC(=O)c1cc[c]o1 + benzyl radical, [CH2]c1ccccc1; 100.3
- C-C: acetyl radical, C[C]=O + [c]1ccc(Cc2ccccc2)o1; 107.0
- C-H: CC(=O)c1ccc(Cc2c[c]ccc2)o1 + hydrogen atom, [H]; 112.8
- C-H: CC(=O)c1ccc(Cc2[c]cccc2)o1 + hydrogen atom, [H]; 112.9
- C-H: CC(=O)c1ccc(Cc2cc[c]cc2)o1 + hydrogen atom, [H]; 113.0
- C-H: CC(=O)c1c[c]c(Cc2ccccc2)o1 + hydrogen atom, [H]; 120.4
- C-H: CC(=O)c1[c]cc(Cc2ccccc2)o1 + hydrogen atom, [H]; 120.4